**Isomers (computed, gas phase, 298.15 K)**

C18H30N2O (±0.3 kcal/mol)

isomer: relative enthalpy (kcal/mol)
C[C@@]1(/N=N/[C@]23CCCCC[C@@]24CCC[C@H]4C3)CC[C@H](O)C1: 0.0
C[C@@]1(/N=N/[C@]23CCCCC[C@@]24CCC[C@H]4C3)CC[C@@H](O)C1: 2.1
C[C@@]1(/N=N/[C@]23CCCCC[C@@]24CCC[C@@H]4C3)CC[C@@H](O)C1: 45.1

C6H10N2O2S (±0.5 kcal/mol)

OCCc1nsc(CCO)n1: 0.0
CCOc1nsnc1CCO: 8.1
CNS(=O)(=O)c1c[nH]c(C)c1: 9.3
CS(=O)(=O)CCc1cc[nH]n1: 15.0
CCOc1c(NC)nsc1O: 20.7
OCCCCc1nnsc1O: 24.0

C11H14N2O (±0.2 kcal/mol)

COC/N=C/C=C/c1ccc(N)cc1: 0.0
COC/N=C\C=C\c1ccc(N)cc1: 3.0
COC/N=C/C=C\c1ccc(N)cc1: 3.3
COC/N=C\C=C/c1ccc(N)cc1: 6.2

C7H11NOS (±0.2 kcal/mol)

C=C(C)/N=C/C=C/[S@@](C)=O: 0.0
C=C(C)/N=C/C=C\[S@@](C)=O: 1.3
C=C(C)/N=C\C=C\[S@@](C)=O: 2.3
C=C(C)/N=C\C=C/[S@@](C)=O: 5.3